Conformers (calculated, isolated molecules, atoms numbered as in the SMILES, hydrogens last, machine-learned potential, ±0.004 eV)

CC[C@H]1[C@@H]2SCC[C@H]2CC[C@@H]1OC(F)(F)F:

| conformer | shape | energy above the lowest (eV) |
| --- | --- | --- |
| 1 | C1-C2-C3-C4 -53°; C10-C11-O12-C13 103°; C11-O12-C13-F14 64°; C2 on C3 equatorial; S5 on C4 equatorial; C7 on C8 equatorial; O12 on C11 equatorial | 0.000 |
| 2 | C1-C2-C3-C4 -60°; C10-C11-O12-C13 70°; C11-O12-C13-F14 -80°; C2 on C3 equatorial; S5 on C4 equatorial; C7 on C8 equatorial; O12 on C11 equatorial | 0.046 |
| 3 | C1-C2-C3-C4 153°; C10-C11-O12-C13 104°; C11-O12-C13-F14 -57°; C2 on C3 equatorial; S5 on C4 equatorial; C7 on C8 equatorial; O12 on C11 equatorial | 0.069 |
| 4 | C1-C2-C3-C4 81°; C10-C11-O12-C13 100°; C11-O12-C13-F14 62°; C2 on C3 equatorial; S5 on C4 equatorial; C7 on C8 equatorial; O12 on C11 equatorial | 0.072 |

Cc1c[nH]c2c(C#N)cnc(CC(=O)c3cc(C(F)F)no3)c12:

| conformer | shape | energy above the lowest (eV) |
| --- | --- | --- |
| 1 | N10-C11-C12-C13 -94°; C11-C12-C13-O14 -104°; C12-C13-C15-C16 0°; C16-C17-C18-F19 58° | 0.000 |
| 2 | N10-C11-C12-C13 19°; C11-C12-C13-O14 -118°; C12-C13-C15-C16 -175°; C16-C17-C18-F19 -60° | 0.004 |
| 3 | N10-C11-C12-C13 16°; C11-C12-C13-O14 -117°; C12-C13-C15-C16 -174°; C16-C17-C18-F19 57° | 0.004 |
| 4 | N10-C11-C12-C13 -101°; C11-C12-C13-O14 -7°; C12-C13-C15-C16 -180°; C16-C17-C18-F19 58° | 0.007 |
| 5 | N10-C11-C12-C13 -85°; C11-C12-C13-O14 -84°; C12-C13-C15-C16 -170°; C16-C17-C18-F19 59° | 0.031 |

CC(C)C[C@H](CC=O)c1ccccc1:

| conformer | shape | energy above the lowest (eV) |
| --- | --- | --- |
| 1 | C1-C2-C4-C5 -178°; C2-C4-C5-C6 179°; C4-C5-C6-C7 164°; C5-C6-C7-O8 -12°; C4-C5-C9-C10 -127° | 0.000 |
| 2 | C1-C2-C4-C5 -57°; C2-C4-C5-C6 -58°; C4-C5-C6-C7 -179°; C5-C6-C7-O8 135°; C4-C5-C9-C10 71° | 0.063 |
| 3 | C1-C2-C4-C5 170°; C2-C4-C5-C6 -159°; C4-C5-C6-C7 73°; C5-C6-C7-O8 6°; C4-C5-C9-C10 -129° | 0.065 |
| 4 | C1-C2-C4-C5 -178°; C2-C4-C5-C6 -177°; C4-C5-C6-C7 -66°; C5-C6-C7-O8 108°; C4-C5-C9-C10 39° | 0.073 |
| 5 | C1-C2-C4-C5 -69°; C2-C4-C5-C6 -162°; C4-C5-C6-C7 68°; C5-C6-C7-O8 -121°; C4-C5-C9-C10 -128° | 0.100 |

C[Si](C)(C)[C@H](C=O)/C=C/S(C)(=O)=O:

| conformer | shape | energy above the lowest (eV) |
| --- | --- | --- |
| 1 | C1-Si2-C5-C6 -176°; Si2-C5-C6-O7 -95°; Si2-C5-C8-C9 90°; C8-C9-S10-C11 -115° | 0.000 |
| 2 | C1-Si2-C5-C6 -49°; Si2-C5-C6-O7 -93°; Si2-C5-C8-C9 -93°; C8-C9-S10-C11 111° | 0.016 |
| 3 | C1-Si2-C5-C6 -173°; Si2-C5-C6-O7 -90°; Si2-C5-C8-C9 99°; C8-C9-S10-C11 118° | 0.044 |
| 4 | C1-Si2-C5-C6 64°; Si2-C5-C6-O7 -90°; Si2-C5-C8-C9 97°; C8-C9-S10-C11 117° | 0.044 |
| 5 | C1-Si2-C5-C6 -48°; Si2-C5-C6-O7 -89°; Si2-C5-C8-C9 -92°; C8-C9-S10-C11 -113° | 0.059 |

C[Si](C)(C)[C@H](C=O)/C=C\S(C)(=O)=O:

| conformer | shape | energy above the lowest (eV) |
| --- | --- | --- |
| 1 | C1-Si2-C5-C6 68°; Si2-C5-C6-O7 -96°; Si2-C5-C8-C9 -93°; C8-C9-S10-C11 -121° | 0.000 |
| 2 | C1-Si2-C5-C6 -176°; Si2-C5-C6-O7 -95°; Si2-C5-C8-C9 -98°; C8-C9-S10-C11 125° | 0.049 |

Cc1ccc(CC(=S)OC[S@](C)=O)cc1:

| conformer | shape | energy above the lowest (eV) |
| --- | --- | --- |
| 1 | C4-C5-C6-C7 -89°; C5-C6-C7-S8 99°; C6-C7-O9-C10 172°; C7-O9-C10-S11 -112°; O9-C10-S11-C12 58° | 0.000 |
| 2 | C4-C5-C6-C7 -103°; C5-C6-C7-S8 -118°; C6-C7-O9-C10 -171°; C7-O9-C10-S11 159°; O9-C10-S11-C12 -66° | 0.034 |
| 3 | C4-C5-C6-C7 75°; C5-C6-C7-S8 -114°; C6-C7-O9-C10 -172°; C7-O9-C10-S11 164°; O9-C10-S11-C12 -67° | 0.036 |
| 4 | C4-C5-C6-C7 -115°; C5-C6-C7-S8 -127°; C6-C7-O9-C10 -167°; C7-O9-C10-S11 95°; O9-C10-S11-C12 55° | 0.045 |
| 5 | C4-C5-C6-C7 -68°; C5-C6-C7-S8 -91°; C6-C7-O9-C10 -169°; C7-O9-C10-S11 84°; O9-C10-S11-C12 -174° | 0.048 |